Bond dissociation enthalpies, calculated (isolated molecules, 298.15 K, machine-learned potential, ±2 kJ/mol):

S=CCc1ccco1:

| bond | radicals formed | bond dissociation enthalpy (kJ/mol) |
| --- | --- | --- |
| C-C | [CH]=S + [CH2]c1ccco1 | 288.3 |
| C-H | S=C[CH]c1ccco1 + hydrogen atom, [H] | 294.2 |
| C-C | [CH2]C=S + [c]1ccco1 | 382.9 |
| C-H | S=[C]Cc1ccco1 + hydrogen atom, [H] | 388.5 |
| C-H | S=CCc1c[c]co1 + hydrogen atom, [H] | 502.1 |
| C-H | S=CCc1cc[c]o1 + hydrogen atom, [H] | 502.3 |
| C-H | S=CCc1[c]cco1 + hydrogen atom, [H] | 502.7 |

ON=Cc1cocc1CF:

| bond | radicals formed | bond dissociation enthalpy (kJ/mol) |
| --- | --- | --- |
| N-O | hydroxyl radical, [OH] + [N]=Cc1cocc1CF | 265.6 |
| O-H | [O]N=Cc1cocc1CF + hydrogen atom, [H] | 352.1 |
| C-H | ON=Cc1cocc1[CH]F + hydrogen atom, [H] | 373.5 |
| C-F | [CH2]c1cocc1C=NO + fluorine atom, [F] | 422.2 |
| C-H | ON=[C]c1cocc1CF + hydrogen atom, [H] | 441.3 |
| C-C | ON=Cc1[c]coc1 + [CH2]F | 467.6 |
| C-H | ON=Cc1[c]occ1CF + hydrogen atom, [H] | 502.2 |
| C-C | [CH]=NO + FCc1[c]coc1 | 505.1 |
| C-H | ON=Cc1co[c]c1CF + hydrogen atom, [H] | 505.9 |

C=Cc1cccc(NC(=O)CS(C)(=O)=O)c1:

| bond | radicals formed | bond dissociation enthalpy (kJ/mol) |
| --- | --- | --- |
| C-S | [CH2]C(=O)Nc1cccc(C=C)c1 + C[S](=O)=O | 289.8 |
| C-S | C=Cc1cccc(NC(=O)C[S](=O)=O)c1 + methyl radical, [CH3] | 312.3 |
| C-N | C=Cc1cccc([NH])c1 + CS(=O)(=O)C[C]=O | 372.3 |
| C-C | C=Cc1cccc(N[C]=O)c1 + [CH2]S(C)(=O)=O | 382.0 |
| N-H | C=Cc1cccc([N]C(=O)CS(C)(=O)=O)c1 + hydrogen atom, [H] | 409.1 |
| C-H | C=Cc1cccc(NC(=O)[CH]S(C)(=O)=O)c1 + hydrogen atom, [H] | 415.8 |
| C-H | C=[C]c1cccc(NC(=O)CS(C)(=O)=O)c1 + hydrogen atom, [H] | 435.1 |
| C-H | [CH2]S(=O)(=O)CC(=O)Nc1cccc(C=C)c1 + hydrogen atom, [H] | 439.4 |
| C-H | [CH]=Cc1cccc(NC(=O)CS(C)(=O)=O)c1 + hydrogen atom, [H] | 465.1 |
| C-H | C=Cc1[c]c(NC(=O)CS(C)(=O)=O)ccc1 + hydrogen atom, [H] | 471.3 |
| C-H | C=Cc1c[c]cc(NC(=O)CS(C)(=O)=O)c1 + hydrogen atom, [H] | 473.1 |
| C-N | C=Cc1c[c]ccc1 + CS(=O)(=O)CC([NH])=O | 474.9 |
| C-H | C=Cc1[c]ccc(NC(=O)CS(C)(=O)=O)c1 + hydrogen atom, [H] | 475.8 |
| C-H | C=Cc1cc[c]c(NC(=O)CS(C)(=O)=O)c1 + hydrogen atom, [H] | 477.1 |
| C-C | vinyl radical, [CH]=C + CS(=O)(=O)CC(=O)Nc1c[c]ccc1 | 486.2 |